Computed geometry (isolated molecules, Å, at the energy minimum)

41
C15H23NO2
O -2.364 -0.148 0.254
C -0.042 -0.003 1.006
H 5.117 0.108 -3.124
C 3.119 -3.456 -0.090
H 2.041 -0.075 1.490
C 1.588 -1.455 -0.077
H 2.555 -3.968 -0.871
H 3.609 -1.467 0.544
C -4.257 0.655 1.378
C -2.759 0.839 1.197
C -4.595 2.925 1.821
H 0.768 -2.700 -1.633
H -4.748 0.754 0.402
H 3.506 -0.058 -3.831
N 3.610 -0.049 -1.692
H -5.120 3.044 0.865
C 3.588 -1.496 -1.577
H -2.274 0.655 2.161
C 0.556 -1.945 -0.888
C -3.124 3.257 1.648
H 4.001 1.469 -3.073
C -2.470 2.248 0.707
O -4.771 1.599 2.293
H -2.899 2.342 -0.295
H 4.159 -3.774 -0.166
H -0.242 0.756 1.745
H -4.472 -0.332 1.780
H -3.016 4.270 1.259
H -5.068 3.572 2.557
C 3.010 -1.941 -0.237
H -1.398 2.423 0.620
C 1.262 -0.482 0.858
H -1.538 -1.868 -1.380
C 4.071 0.385 -3.000
H 2.672 0.301 -1.533
C -0.742 -1.484 -0.757
H 4.616 -1.858 -1.663
H 2.727 -3.783 0.872
C -1.051 -0.512 0.196
H 3.015 -1.972 -2.391
H -2.639 3.227 2.627

Structure: CNC[C@H](C)c1ccc(O[C@H]2CCCOC2)cc1

27
C8H14N2O2S
H 0.576 2.913 0.649
C -0.851 -0.268 1.557
H -1.053 -0.183 -1.413
H 2.558 0.765 0.457
H -1.228 -0.706 3.623
H 2.052 3.045 -0.330
C 1.514 0.468 0.278
H -1.298 0.275 0.726
H -2.677 -0.611 2.613
H 0.902 1.704 -2.739
H 0.463 3.340 -1.065
H 1.518 -0.551 -0.106
O -1.167 -2.066 -2.274
C 0.997 2.733 -0.337
C 1.415 1.083 -2.007
N -1.092 -3.379 -1.839
C -0.897 -1.978 -0.082
N 0.853 1.328 -0.686
H 1.279 0.037 -2.281
H -1.831 0.874 3.092
O -0.746 -1.653 1.221
C -1.049 -1.238 -1.211
C -1.702 -0.167 2.804
C -0.934 -3.320 -0.544
H 2.489 1.316 -2.050
H -0.849 -4.227 0.030
S 0.760 0.467 1.917

Structure: C[C@H](Oc1cnoc1)SCN(C)C

18
C5H9ClO3
C 0.669 0.304 1.307
O -1.879 0.635 0.493
H -0.554 2.309 -1.904
H 0.937 -1.611 2.149
H -0.350 -1.537 0.964
O 0.316 0.937 0.052
C 0.666 -1.203 1.173
O -2.531 1.955 -1.731
H 1.665 0.683 1.518
C -1.244 1.524 -1.620
H 1.348 -1.322 -0.878
Cl -0.880 0.139 -2.741
C -0.975 0.980 -0.227
H -0.026 0.642 2.072
H 2.646 -1.381 0.314
H 1.619 -2.790 0.057
C 1.626 -1.702 0.103
H -3.053 1.438 -1.101

Structure: CCCOC(=O)[C@H](O)Cl

42
C17H19BN2O3
C 0.250 -3.486 2.246
C -1.127 -3.407 4.050
H -2.767 -2.031 3.979
H 2.204 1.543 0.831
H 1.598 1.809 -4.417
H 0.492 -0.119 0.950
C 1.587 1.165 -1.084
H 0.875 -0.568 -4.428
H -0.816 -1.855 -0.444
C 0.033 -2.075 0.201
C 1.075 -0.067 -3.492
H 2.413 4.029 0.129
C 0.940 -0.844 0.267
C 2.120 3.293 -1.928
H 0.573 -2.909 -0.251
C 1.485 1.267 -3.488
C -1.902 -2.420 3.460
B -2.484 -0.784 1.623
H 1.111 -3.945 1.773
O -1.983 0.010 0.580
H 2.885 3.719 -2.574
H -1.468 1.112 -1.716
H 1.900 -1.131 0.711
C 1.745 1.875 -2.273
H 3.666 2.917 -0.461
C 1.160 -0.161 -1.056
O -3.690 -0.572 2.173
H 0.587 -1.791 -2.329
H -1.373 -3.788 5.033
C 0.916 -0.761 -2.294
C 2.595 3.144 -0.476
H -2.364 2.622 -1.367
N -0.055 -3.943 3.461
C -2.635 1.079 0.061
H -0.899 2.172 -0.445
H -4.126 0.177 1.737
C -0.450 -2.490 1.563
N 1.811 2.000 0.023
H 1.238 3.937 -1.976
C -1.571 -1.924 2.195
O -3.752 1.398 0.393
C -1.798 1.802 -0.941

Structure: CC(=O)OB(O)c1ccncc1CCc1cccc2c1NCC2